## Reaction thermochemistry, calculated (isolated molecules, 298.15 K, ±0.6 kcal/mol)

reaction: type; ΔH (kcal/mol); Gibbs energy of reaction (kcal/mol)
CCN(C)C(=O)CO + C ⇌ CCN(C)C=O + CCO: exchange of groups with methane; 8.3; 5.9
CCN(C)C(=O)CO + ClCl ⇌ CCN(C)C(=O)C(O)Cl + Cl: chlorination of a saturated carbon; -32.3; -31.3
CCN(C)C(=O)CO + ClCl ⇌ CC(Cl)N(C)C(=O)CO + Cl: chlorination of a saturated carbon; -31.4; -30.1
CCN(C)C(=O)CO + C ⇌ CCN(C)C(C)=O + CO: exchange of groups with methane; 7.7; 5.2
CCN(C)C(=O)CO + O ⇌ CCNC + O=C(O)CO: hydrolysis of the C(=O)-N bond; 8.1; 6.7
CCN(C)C(=O)CO ⇌ CCN(C)C(=O)C=O + [H][H]: loss of hydrogen from the alcohol; 24.2; 15.1